Enthalpies of homolysis (calculated, gas phase, 298.15 K, some bonds left out, from a machine-learned potential, ±0.5 kcal/mol):

CSCNC(=O)C(N)C(C)(C)C:

bond,radicals formed,enthalpy of homolysis (kcal/mol)
N-H,CSC[N]C(=O)C(N)C(C)(C)C + [H] (hydrogen atom),110.9
C-H,[CH2]C(C)(C)C(N)C(=O)NCSC + [H] (hydrogen atom),102.7
N-H,CSCNC(=O)C([NH])C(C)(C)C + [H] (hydrogen atom),100.2
C-N,CSC[NH] + CC(C)(C)C(N)[C]=O,97.3
C-H,[CH2]SCNC(=O)C(N)C(C)(C)C + [H] (hydrogen atom),94.3
C-H,CS[CH]NC(=O)C(N)C(C)(C)C + [H] (hydrogen atom),91.3
C-N,[CH2]SC + CC(C)(C)C(N)C([NH])=O,90.5
C-H,CSCNC(=O)[C](N)C(C)(C)C + [H] (hydrogen atom),85.8
C-C,CSCNC(=O)C(N)[C](C)C + [CH3] (methyl radical),85.4
C-C,CSCN[C]=O + CC(C)(C)[CH]N,82.2
C-N,CSCNC(=O)[CH]C(C)(C)C + [NH2] (amino radical),82.1
C-S,[CH3] (methyl radical) + CC(C)(C)C(N)C(=O)NC[S],74.8
C-C,CSCNC(=O)[CH]N + C[C](C)C (tert-butyl radical),69.0
C-S,C[S] + [CH2]NC(=O)C(N)C(C)(C)C,67.0

O=C(O)NO:

bond,radicals formed,enthalpy of homolysis (kcal/mol)
N-H,O=C(O)[N]O + [H] (hydrogen atom),85.1
C-N,O=[C]O + [NH]O,79.8
O-H,[O]NC(=O)O + [H] (hydrogen atom),76.5
N-O,[NH]C(=O)O + [OH] (hydroxyl radical),68.2

CC(C)C1CCOC1=O:

bond,radicals formed,enthalpy of homolysis (kcal/mol)
C-H,[CH2]C(C)C1CCOC1=O + [H] (hydrogen atom),101.3
C-H,CC(C)C1[CH]COC1=O + [H] (hydrogen atom),98.4
C-H,CC(C)C1C[CH]OC1=O + [H] (hydrogen atom),97.1
C-H,C[C](C)C1CCOC1=O + [H] (hydrogen atom),97.0
C-H,CC(C)[C]1CCOC1=O + [H] (hydrogen atom),91.7
C-C,[CH3] (methyl radical) + C[CH]C1CCOC1=O,88.3
C-C,C[CH]C (isopropyl radical) + O=C1[CH]CCO1,83.4

C=CCCC(=O)C(O)c1ccc(C)cc1:

bond,radicals formed,enthalpy of homolysis (kcal/mol)
C-H,C=CCCC(=O)C(O)c1c[c]c(C)cc1 + [H] (hydrogen atom),112.6
C-H,C=CCCC(=O)C(O)c1[c]cc(C)cc1 + [H] (hydrogen atom),112.2
C-H,[CH]=CCCC(=O)C(O)c1ccc(C)cc1 + [H] (hydrogen atom),110.8
C-H,C=[C]CCC(=O)C(O)c1ccc(C)cc1 + [H] (hydrogen atom),107.7
O-H,C=CCCC(=O)C([O])c1ccc(C)cc1 + [H] (hydrogen atom),107.2
C-C,C=CCCC(=O)C(O)c1cc[c]cc1 + [CH3] (methyl radical),103.5
C-C,[CH]=C (vinyl radical) + [CH2]CC(=O)C(O)c1ccc(C)cc1,100.8
C-H,C=CC[CH]C(=O)C(O)c1ccc(C)cc1 + [H] (hydrogen atom),91.8
C-H,[CH2]c1ccc(C(O)C(=O)CCC=C)cc1 + [H] (hydrogen atom),89.4
C-C,[CH2]CC=C + Cc1ccc(C(O)[C]=O)cc1,88.7
C-H,C=C[CH]CC(=O)C(O)c1ccc(C)cc1 + [H] (hydrogen atom),85.8
C-C,C=CCCC(=O)[CH]O + Cc1cc[c]cc1,85.4
C-O,C=CCCC(=O)[CH]c1ccc(C)cc1 + [OH] (hydroxyl radical),81.6
C-H,C=CCCC(=O)[C](O)c1ccc(C)cc1 + [H] (hydrogen atom),75.8
C-C,C=CCC[C]=O + Cc1ccc([CH]O)cc1,71.1
C-C,[CH2]C=C (allyl radical) + [CH2]C(=O)C(O)c1ccc(C)cc1,69.9

OB(O)C1(OC(F)(F)F)CC1:

bond,radicals formed,enthalpy of homolysis (kcal/mol)
B-O,[OH] (hydroxyl radical) + O[B]C1(OC(F)(F)F)CC1,150.9
C-F,OB(O)C1(O[C](F)F)CC1 + [F] (fluorine atom),127.9
O-H,[O]B(O)C1(OC(F)(F)F)CC1 + [H] (hydrogen atom),117.9
C-B,O[B]O + FC(F)(F)O[C]1CC1,112.6
C-H,OB(O)C1(OC(F)(F)F)[CH]C1 + [H] (hydrogen atom),110.0
C-O,OB(O)[C]1CC1 + [O]C(F)(F)F,101.3
C-O,[O]C1(B(O)O)CC1 + F[C](F)F,90.3

C#Cc1cccc(C(=O)CC(F)(F)F)c1:

bond,radicals formed,enthalpy of homolysis (kcal/mol)
C-C,[C]#C + O=C(CC(F)(F)F)c1c[c]ccc1,139.6
C-H,[C]#Cc1cccc(C(=O)CC(F)(F)F)c1 + [H] (hydrogen atom),132.0
C-F,C#Cc1cccc(C(=O)C[C](F)F)c1 + [F] (fluorine atom),126.4
C-H,C#Cc1[c]ccc(C(=O)CC(F)(F)F)c1 + [H] (hydrogen atom),114.3
C-H,C#Cc1c[c]cc(C(=O)CC(F)(F)F)c1 + [H] (hydrogen atom),113.2
C-H,C#Cc1[c]c(C(=O)CC(F)(F)F)ccc1 + [H] (hydrogen atom),112.9
C-H,C#Cc1cc[c]c(C(=O)CC(F)(F)F)c1 + [H] (hydrogen atom),112.3
C-H,C#Cc1cccc(C(=O)[CH]C(F)(F)F)c1 + [H] (hydrogen atom),98.4
C-C,C#Cc1c[c]ccc1 + O=[C]CC(F)(F)F,98.0
C-C,C#Cc1cccc(C([CH2])=O)c1 + F[C](F)F,91.5
C-C,C#Cc1cccc([C]=O)c1 + [CH2]C(F)(F)F,83.4

FC(F)(F)c1ccc(Cl)nn1:

bond,radicals formed,enthalpy of homolysis (kcal/mol)
C-F,[F] (fluorine atom) + F[C](F)c1ccc(Cl)nn1,118.3
C-H,FC(F)(F)c1c[c]c(Cl)nn1 + [H] (hydrogen atom),113.6
C-H,FC(F)(F)c1[c]cc(Cl)nn1 + [H] (hydrogen atom),113.3
C-C,F[C](F)F + Clc1cc[c]nn1,104.0
C-Cl,FC(F)(F)c1cc[c]nn1 + [Cl] (chlorine atom),93.1

CSC1CCC(Cl)CC1S:

bond,radicals formed,enthalpy of homolysis (kcal/mol)
C-H,CSC1CCC(Cl)[CH]C1S + [H] (hydrogen atom),99.5
C-H,CSC1[CH]CC(Cl)CC1S + [H] (hydrogen atom),99.0
C-H,CSC1C[CH]C(Cl)CC1S + [H] (hydrogen atom),98.8
C-H,CSC1CC[C](Cl)CC1S + [H] (hydrogen atom),97.0
C-H,[CH2]SC1CCC(Cl)CC1S + [H] (hydrogen atom),94.1
C-H,CSC1CCC(Cl)C[C]1S + [H] (hydrogen atom),91.4
C-H,CS[C]1CCC(Cl)CC1S + [H] (hydrogen atom),90.7
S-H,CSC1CCC(Cl)CC1[S] + [H] (hydrogen atom),87.5
C-Cl,CSC1CC[CH]CC1S + [Cl] (chlorine atom),85.9
C-S,CSC1[CH]CC(Cl)CC1 + [SH] (sulfanyl radical),74.2
C-S,[CH3] (methyl radical) + [S]C1CCC(Cl)CC1S,73.1
C-S,C[S] + SC1[CH]CCC(Cl)C1,71.9